Conformers (calculated, gas phase, atoms numbered as in the SMILES, hydrogens last, ±0.1 kcal/mol)

O=C(O)c1cccc(/C=C\CCl)c1

conformer	shape	relative energy (kcal/mol)
1	O1-C2-O3-H14 0°; O1-C2-C4-C5 180°; C7-C8-C9-C10 -40°; C9-C10-C11-Cl12 104°	0.00
2	O1-C2-O3-H14 0°; O1-C2-C4-C5 2°; C7-C8-C9-C10 -40°; C9-C10-C11-Cl12 104°	0.06
3	O1-C2-O3-H14 0°; O1-C2-C4-C5 -3°; C7-C8-C9-C10 142°; C9-C10-C11-Cl12 104°	0.21
4	O1-C2-O3-H14 0°; O1-C2-C4-C5 180°; C7-C8-C9-C10 143°; C9-C10-C11-Cl12 104°	0.59

CC(=O)OC/N=C/CCN

conformer	shape	relative energy (kcal/mol)
1	C1-C2-O4-C5 -177°; C2-O4-C5-N6 73°; O4-C5-N6-C7 -127°; N6-C7-C8-C9 -114°; C7-C8-C9-N10 60°	0.00
2	C1-C2-O4-C5 -179°; C2-O4-C5-N6 -180°; O4-C5-N6-C7 1°; N6-C7-C8-C9 -1°; C7-C8-C9-N10 -68°	0.12
3	C1-C2-O4-C5 179°; C2-O4-C5-N6 -175°; O4-C5-N6-C7 -129°; N6-C7-C8-C9 -2°; C7-C8-C9-N10 -67°	1.11
4	C1-C2-O4-C5 175°; C2-O4-C5-N6 -75°; O4-C5-N6-C7 118°; N6-C7-C8-C9 91°; C7-C8-C9-N10 56°	1.12
5	C1-C2-O4-C5 -176°; C2-O4-C5-N6 78°; O4-C5-N6-C7 -123°; N6-C7-C8-C9 132°; C7-C8-C9-N10 -57°	1.50

O=C(Cc1cnsn1)c1ccc2ccccc2c1

conformer	shape	relative energy (kcal/mol)
1	O1-C2-C3-C4 -100°; C2-C3-C4-C5 62°; O1-C2-C9-C10 -4°	0.00
2	O1-C2-C3-C4 99°; C2-C3-C4-C5 -66°; O1-C2-C9-C10 5°	0.02
3	O1-C2-C3-C4 100°; C2-C3-C4-C5 -60°; O1-C2-C9-C10 -175°	0.85
4	O1-C2-C3-C4 8°; C2-C3-C4-C5 -56°; O1-C2-C9-C10 -2°	0.85

NC(=O)NC(=O)Nc1cccs1

conformer	shape	relative energy (kcal/mol)
1	H13-N1-C2-O3 158°; N1-C2-N4-C5 -178°; C2-N4-C5-O6 178°; N4-C5-N7-C8 180°; C5-N7-C8-C9 180°; hydrogen bond N7-H···O3 1.85 Å	0.00
2	H13-N1-C2-O3 -178°; N1-C2-N4-C5 -1°; C2-N4-C5-O6 0°; N4-C5-N7-C8 -7°; C5-N7-C8-C9 87°; hydrogen bond N1-H···O6 1.92 Å	0.12
3	H13-N1-C2-O3 12°; N1-C2-N4-C5 -177°; C2-N4-C5-O6 178°; N4-C5-N7-C8 180°; C5-N7-C8-C9 -2°; hydrogen bond N7-H···O3 1.83 Å	0.96
4	H13-N1-C2-O3 179°; N1-C2-N4-C5 1°; C2-N4-C5-O6 -1°; N4-C5-N7-C8 -180°; C5-N7-C8-C9 179°; hydrogen bond N1-H···O6 1.93 Å	1.48
5	H13-N1-C2-O3 179°; N1-C2-N4-C5 0°; C2-N4-C5-O6 1°; N4-C5-N7-C8 -179°; C5-N7-C8-C9 -9°; hydrogen bond N1-H···O6 1.93 Å	2.57

OCCn1cc(F)cn1

conformer	shape	relative energy (kcal/mol)
1	H10-O1-C2-C3 -51°; O1-C2-C3-N4 72°; C2-C3-N4-C5 127°; hydrogen bond O1-H···N9 2.06 Å	0.00
2	H10-O1-C2-C3 -71°; O1-C2-C3-N4 62°; C2-C3-N4-C5 -102°	1.20
3	H10-O1-C2-C3 165°; O1-C2-C3-N4 -69°; C2-C3-N4-C5 86°	1.94
4	H10-O1-C2-C3 -171°; O1-C2-C3-N4 -177°; C2-C3-N4-C5 109°	2.99
5	H10-O1-C2-C3 -80°; O1-C2-C3-N4 -68°; C2-C3-N4-C5 75°	3.17

NC[C@@H]1CC[C@@H](B(O)O)C1

conformer	shape	relative energy (kcal/mol)
1	H11-N1-C2-C3 66°; N1-C2-C3-C4 -177°; C5-C6-B7-O8 133°; C6-B7-O8-H21 0°; C6-B7-O9-H22 -179°	0.00
2	H11-N1-C2-C3 -179°; N1-C2-C3-C4 -177°; C5-C6-B7-O8 47°; C6-B7-O8-H21 179°; C6-B7-O9-H22 1°	0.13
3	H11-N1-C2-C3 -64°; N1-C2-C3-C4 -177°; C5-C6-B7-O8 40°; C6-B7-O8-H21 176°; C6-B7-O9-H22 3°	0.70
4	H11-N1-C2-C3 58°; N1-C2-C3-C4 -60°; C5-C6-B7-O8 -109°; C6-B7-O8-H21 178°; C6-B7-O9-H22 -178°	3.01